**Electron affinities of radicals (calculated, isolated molecules, 298.15 K, from a machine-learned potential, ±0.5 kcal/mol)**

radical	anion	electron affinity (kcal/mol)
C=CCc1cc(C[O])no1	C=CCc1cc(C[O-])no1	52.5